Computed isomers (isolated molecules, 298.15 K, ±0.2 kcal/mol):

C10H17NO

isomer: enthalpy above the lowest of these (kcal/mol)
C=C/C=C(\C(=O)C(C)C)N(C)C: 0.0
C=C/C=C(/C(=O)C(C)C)N(C)C: 1.9

C6H12OSi

C=CCOC/C=C/[SiH3]: 0.0
C=CCOC/C=C\[SiH3]: 0.6

C22H29FO

COCC(C)(C)[C@@H]1CC[C@@H](Cc2ccc3ccccc3c2)C[C@@H]1F: 0.0
COCC(C)(C)[C@@H]1CC[C@@H](Cc2ccc3ccccc3c2)C[C@H]1F: 1.1
COCC(C)(C)[C@@H]1CC[C@H](Cc2ccc3ccccc3c2)C[C@@H]1F: 1.3
COCC(C)(C)[C@@H]1CC[C@H](Cc2ccc3ccccc3c2)C[C@H]1F: 1.8